# Heats of reaction (calculated, gas phase, 298.15 K, ±0.6 kcal/mol)

reaction	heat of reaction (kcal/mol)	ΔG (kcal/mol)
CSCCC(Br)COO ⇌ CSCC=CCOO + hydrogen bromide, Br	16.4	5.7
CC=CCS + dimethyl sulfide, CSC ⇌ CSCC=CCS + methane, C	-4.1	-2.3
CSCC(O)CCS(C)(=O)=O ⇌ CSCC=CCS(C)(=O)=O + water, O	10.7	-0.3
CSCC=CC(Cl)SC + hydrogen chloride, Cl ⇌ CSCC=CCSC + chlorine, ClCl	27.5	27.6
CSCCCC[N+](=O)[O-] ⇌ CSCC=CC[N+](=O)[O-] + hydrogen, [H][H]	29.2	19.9
OC(CCC(F)(F)F)CC(F)(F)F ⇌ FC(F)(F)CC=CCC(F)(F)F + water, O	10.7	-1.4
CC(F)(F)F + CC=CCC1CC1 ⇌ FC(F)(F)CC=CCC1CC1 + methane, C	-1.4	0.4
allylcyclopropane, C=CCC1CC1 + CCF ⇌ FCC=CCC1CC1 + methane, C	-3.3	-1.6
FCC(Br)CCCc1ccccc1 ⇌ FCC=CCCc1ccccc1 + hydrogen bromide, Br	17.8	6.3
FCCCCF ⇌ FCC=CCF + hydrogen, [H][H]	31.1	22.9
N#CCC(O)CCC(F)(F)F ⇌ N#CCC=CCC(F)(F)F + water, O	11.9	0.3
N#CCC(Br)C(Br)CCc1ccccc1 ⇌ N#CCC=CCCc1ccccc1 + bromine, BrBr	28.5	16.1